## Conformers, computed (gas phase, atoms numbered as in the SMILES, hydrogens last, machine-learned potential, ±0.1 kcal/mol)

### C[S@](=O)/C=C/c1cccc(C2CCC2)c1

conformer	shape	relative energy (kcal/mol)
1	C1-S2-C4-C5 116°; C4-C5-C6-C7 165°; C9-C10-C11-C12 52°	0.00
2	C1-S2-C4-C5 117°; C4-C5-C6-C7 -14°; C9-C10-C11-C12 -53°	0.00
3	C1-S2-C4-C5 118°; C4-C5-C6-C7 -5°; C9-C10-C11-C12 -41°	0.04
4	C1-S2-C4-C5 117°; C4-C5-C6-C7 -15°; C9-C10-C11-C12 -145°	0.08
5	C1-S2-C4-C5 116°; C4-C5-C6-C7 -14°; C9-C10-C11-C12 139°	0.11

### C[S@](=O)/C=C\c1cccc(C2CCC2)c1

conformer	shape	relative energy (kcal/mol)
1	C1-S2-C4-C5 -69°; C4-C5-C6-C7 153°; C9-C10-C11-C12 -133°	0.00
2	C1-S2-C4-C5 -74°; C4-C5-C6-C7 163°; C9-C10-C11-C12 -53°	0.21
3	C1-S2-C4-C5 -152°; C4-C5-C6-C7 -37°; C9-C10-C11-C12 55°	0.39
4	C1-S2-C4-C5 -153°; C4-C5-C6-C7 -37°; C9-C10-C11-C12 -129°	0.45